Isomers (calculated, gas phase, 298.15 K):

C12H16N2 (±1 kJ/mol)

isomer,relative enthalpy (kJ/mol)
C=CCCN(C)/C=C/c1ccncc1,0.0
C=CCCN(C)/C=C\c1ccncc1,18.5

C9H12O2 (±0.9 kJ/mol)

isomer,relative enthalpy (kJ/mol)
C=C[C@@H]1C[C@@H](C2CC2)C(=O)O1,0.0
C=C[C@@H]1C[C@H](C2CC2)C(=O)O1,0.5

C11H11NO2S (±1 kJ/mol)

isomer,relative enthalpy (kJ/mol)
C[S@@](=O)C/C(O)=C/c1ccc(C#N)cc1,0.0
C[S@@](=O)C/C(O)=C\c1ccc(C#N)cc1,11.9

C14H24O3S (±1.2 kJ/mol)

isomer,relative enthalpy (kJ/mol)
O=S(=O)(C1CCCCC1)[C@@]12CCCO[C@@H]1CCC2,0.0
O=S(=O)(C1CCCCC1)[C@@]12CCCO[C@H]1CCC2,23.6

C6H12N2O2 (±1.9 kJ/mol)

isomer,relative enthalpy (kJ/mol)
CCCC(=O)NCC(N)=O,0.0
CN(C)[C@@H]1C(=O)N[C@@H]1CO,200.4

C11H17N5OS (±1.2 kJ/mol)

isomer,relative enthalpy (kJ/mol)
O=Cn1cc(CN[C@@H]2CN[C@@H]3CCSC[C@H]32)nn1,0.0
O=Cn1cc(CN[C@@H]2CN[C@H]3CCSC[C@H]32)nn1,1.6
O=Cn1cc(CN[C@@H]2CN[C@H]3CCSC[C@@H]32)nn1,4.1
O=Cn1cc(CN[C@@H]2CN[C@@H]3CCSC[C@@H]32)nn1,6.3

C14H18O (±1 kJ/mol)

isomer,relative enthalpy (kJ/mol)
COC/C=C/c1cccc(C2CCC2)c1,0.0
COC/C=C\c1cccc(C2CCC2)c1,4.9

C9H10ClFOS (±1 kJ/mol)

isomer,relative enthalpy (kJ/mol)
C[S@@](=O)C[C@@H](F)c1ccc(Cl)cc1,0.0
C[S@@](=O)C[C@H](F)c1ccc(Cl)cc1,0.8